Conformers, computed (gas phase, atoms numbered as in the SMILES, hydrogens last, ±0.1 kcal/mol)

CCO[C@]1(C(C)=O)CCCCC[C@H]1Nc1ccccn1:

| conformer | shape | relative energy (kcal/mol) |
| --- | --- | --- |
| 1 | C1-C2-O3-C4 172°; C2-O3-C4-C5 -76°; O3-C4-C5-C6 -27°; C12-C13-N14-C15 -81°; C13-N14-C15-C16 164°; hydrogen bond N14-H···O7 2.16 Å | 0.00 |
| 2 | C1-C2-O3-C4 168°; C2-O3-C4-C5 -74°; O3-C4-C5-C6 -26°; C12-C13-N14-C15 -75°; C13-N14-C15-C16 -22°; hydrogen bond N14-H···O7 2.18 Å | 2.04 |
| 3 | C1-C2-O3-C4 -167°; C2-O3-C4-C5 68°; O3-C4-C5-C6 43°; C12-C13-N14-C15 -64°; C13-N14-C15-C16 -26° | 2.77 |
| 4 | C1-C2-O3-C4 -161°; C2-O3-C4-C5 74°; O3-C4-C5-C6 19°; C12-C13-N14-C15 55°; C13-N14-C15-C16 -14° | 4.70 |
| 5 | C1-C2-O3-C4 177°; C2-O3-C4-C5 -74°; O3-C4-C5-C6 -177°; C12-C13-N14-C15 -83°; C13-N14-C15-C16 -166° | 5.26 |

CCO[C@]1(C(C)=O)CCCCC[C@@H]1Nc1ccccn1:

| conformer | shape | relative energy (kcal/mol) |
| --- | --- | --- |
| 1 | C1-C2-O3-C4 -161°; C2-O3-C4-C5 74°; O3-C4-C5-C6 166°; C12-C13-N14-C15 66°; C13-N14-C15-C16 21° | 0.00 |
| 2 | C1-C2-O3-C4 172°; C2-O3-C4-C5 -64°; O3-C4-C5-C6 -64°; C12-C13-N14-C15 80°; C13-N14-C15-C16 165° | 0.31 |
| 3 | C1-C2-O3-C4 166°; C2-O3-C4-C5 -66°; O3-C4-C5-C6 179°; C12-C13-N14-C15 84°; C13-N14-C15-C16 -162° | 0.76 |
| 4 | C1-C2-O3-C4 -163°; C2-O3-C4-C5 -59°; O3-C4-C5-C6 -53°; C12-C13-N14-C15 99°; C13-N14-C15-C16 -24° | 0.89 |
| 5 | C1-C2-O3-C4 -164°; C2-O3-C4-C5 74°; O3-C4-C5-C6 17°; C12-C13-N14-C15 -36°; C13-N14-C15-C16 -25° | 1.91 |

CCO[C@]1(C(C)C)C[C@H](N[C@@H]2CNCCCS2)CC[C@H]1C#N:

| conformer | shape | relative energy (kcal/mol) |
| --- | --- | --- |
| 1 | C1-C2-O3-C4 -171°; C2-O3-C4-C5 93°; O3-C4-C5-C6 58°; C8-C9-N10-C11 77°; C9-N10-C11-C12 -83°; hydrogen bond N13-H···N10 2.26 Å | 0.00 |
| 2 | C1-C2-O3-C4 -168°; C2-O3-C4-C5 -56°; O3-C4-C5-C6 -58°; C8-C9-N10-C11 82°; C9-N10-C11-C12 -82°; hydrogen bond N13-H···N10 2.28 Å | 0.66 |
| 3 | C1-C2-O3-C4 180°; C2-O3-C4-C5 -179°; O3-C4-C5-C6 -69°; C8-C9-N10-C11 178°; C9-N10-C11-C12 -60°; O3 on C4 equatorial; C5 on C4 axial; N10 on C9 equatorial; C21 on C20 equatorial | 1.35 |
| 4 | C1-C2-O3-C4 165°; C2-O3-C4-C5 54°; O3-C4-C5-C6 179°; C8-C9-N10-C11 69°; C9-N10-C11-C12 -167° | 1.56 |
| 5 | C1-C2-O3-C4 171°; C2-O3-C4-C5 58°; O3-C4-C5-C6 -89°; C8-C9-N10-C11 100°; C9-N10-C11-C12 -71° | 3.39 |

CCO[C@]1(C(C)C)C[C@@H](N[C@H]2CNCCCS2)CC[C@@H]1C#N:

| conformer | shape | relative energy (kcal/mol) |
| --- | --- | --- |
| 1 | C1-C2-O3-C4 178°; C2-O3-C4-C5 -57°; O3-C4-C5-C6 -179°; C8-C9-N10-C11 -159°; C9-N10-C11-C12 90°; O3 on C4 axial; C5 on C4 equatorial; N10 on C9 equatorial; C21 on C20 equatorial | 0.00 |
| 2 | C1-C2-O3-C4 -170°; C2-O3-C4-C5 66°; O3-C4-C5-C6 36°; C8-C9-N10-C11 -68°; C9-N10-C11-C12 163°; O3 on C4 axial; C5 on C4 equatorial; N10 on C9 equatorial; C21 on C20 equatorial | 0.14 |
| 3 | C1-C2-O3-C4 -172°; C2-O3-C4-C5 65°; O3-C4-C5-C6 38°; C8-C9-N10-C11 -123°; C9-N10-C11-C12 164°; O3 on C4 axial; C5 on C4 equatorial; N10 on C9 equatorial; C21 on C20 equatorial | 0.79 |
| 4 | C1-C2-O3-C4 -173°; C2-O3-C4-C5 65°; O3-C4-C5-C6 38°; C8-C9-N10-C11 -163°; C9-N10-C11-C12 86°; O3 on C4 axial; C5 on C4 equatorial; N10 on C9 equatorial; C21 on C20 equatorial | 1.83 |
| 5 | C1-C2-O3-C4 173°; C2-O3-C4-C5 -59°; O3-C4-C5-C6 -178°; C8-C9-N10-C11 42°; C9-N10-C11-C12 69°; O3 on C4 axial; C5 on C4 equatorial; N10 on C9 equatorial; C21 on C20 equatorial | 4.22 |

CCO[C@]1([C@H](C)c2ncc(OC)[nH]2)C[C@H]2CCCC[C@H]21:

| conformer | shape | relative energy (kcal/mol) |
| --- | --- | --- |
| 1 | C1-C2-O3-C4 -160°; C2-O3-C4-C5 80°; O3-C4-C5-C6 -154°; C4-C5-C7-N8 133°; C9-C10-O11-C12 -2°; hydrogen bond N13-H···O3 2.25 Å | 0.00 |
| 2 | C1-C2-O3-C4 -178°; C2-O3-C4-C5 178°; O3-C4-C5-C6 55°; C4-C5-C7-N8 -124°; C9-C10-O11-C12 0°; hydrogen bond N13-H···O3 2.26 Å | 0.20 |
| 3 | C1-C2-O3-C4 -155°; C2-O3-C4-C5 80°; O3-C4-C5-C6 -161°; C4-C5-C7-N8 136°; C9-C10-O11-C12 0°; hydrogen bond N13-H···O3 2.15 Å | 1.27 |
| 4 | C1-C2-O3-C4 -120°; C2-O3-C4-C5 -84°; O3-C4-C5-C6 61°; C4-C5-C7-N8 -140°; C9-C10-O11-C12 1°; hydrogen bond N13-H···O3 2.12 Å | 1.55 |
| 5 | C1-C2-O3-C4 -163°; C2-O3-C4-C5 97°; O3-C4-C5-C6 59°; C4-C5-C7-N8 -79°; C9-C10-O11-C12 1° | 1.98 |

CCO[C@]1([C@H](C)c2ncc(OC)[nH]2)C[C@@H]2CCCC[C@@H]21:

| conformer | shape | relative energy (kcal/mol) |
| --- | --- | --- |
| 1 | C1-C2-O3-C4 140°; C2-O3-C4-C5 -85°; O3-C4-C5-C6 64°; C4-C5-C7-N8 -139°; C9-C10-O11-C12 1°; hydrogen bond N13-H···O3 2.13 Å | 0.00 |
| 2 | C1-C2-O3-C4 111°; C2-O3-C4-C5 96°; O3-C4-C5-C6 60°; C4-C5-C7-N8 -84°; C9-C10-O11-C12 0° | 0.40 |
| 3 | C1-C2-O3-C4 169°; C2-O3-C4-C5 73°; O3-C4-C5-C6 -173°; C4-C5-C7-N8 144°; C9-C10-O11-C12 -97°; hydrogen bond N13-H···O3 2.03 Å | 1.13 |
| 4 | C1-C2-O3-C4 -159°; C2-O3-C4-C5 -60°; O3-C4-C5-C6 -54°; C4-C5-C7-N8 -89°; C9-C10-O11-C12 0° | 1.13 |
| 5 | C1-C2-O3-C4 120°; C2-O3-C4-C5 -71°; O3-C4-C5-C6 -58°; C4-C5-C7-N8 -86°; C9-C10-O11-C12 1° | 1.16 |